Conformers, computed (gas phase, atoms numbered as in the SMILES, hydrogens last, machine-learned potential, ±0.1 kcal/mol):

**FC(F)(F)O[C@@H]1CCN[C@H]1OC(F)(F)F**

conformer,shape,relative energy (kcal/mol)
1,F1-C2-O5-C6 63°; C2-O5-C6-C7 -150°; N9-C10-O11-C12 -146°; C10-O11-C12-F13 -179°,0.00
2,F1-C2-O5-C6 -64°; C2-O5-C6-C7 -92°; N9-C10-O11-C12 -147°; C10-O11-C12-F13 -175°,0.35
3,F1-C2-O5-C6 57°; C2-O5-C6-C7 -105°; N9-C10-O11-C12 -146°; C10-O11-C12-F13 -177°,0.73
4,F1-C2-O5-C6 -177°; C2-O5-C6-C7 -156°; N9-C10-O11-C12 -87°; C10-O11-C12-F13 -60°,2.78
5,F1-C2-O5-C6 57°; C2-O5-C6-C7 -98°; N9-C10-O11-C12 42°; C10-O11-C12-F13 163°,3.20

**CC(C)[C@@H]1C(=O)NC(=O)[C@H]1[C@@H]1CO1**

conformer,shape,relative energy (kcal/mol)
1,C1-C2-C4-C5 -175°; C8-C10-C11-C12 153°,0.00
2,C1-C2-C4-C5 60°; C8-C10-C11-C12 -90°,0.33
3,C1-C2-C4-C5 -75°; C8-C10-C11-C12 -95°,1.03
4,C1-C2-C4-C5 -57°; C8-C10-C11-C12 152°,1.26
5,C1-C2-C4-C5 -178°; C8-C10-C11-C12 -87°,1.61

**CC(C)[C@@H]1C(=O)NC(=O)[C@H]1[C@H]1CO1**

conformer,shape,relative energy (kcal/mol)
1,C1-C2-C4-C5 60°; C8-C10-C11-C12 -22°,0.00
2,C1-C2-C4-C5 -177°; C8-C10-C11-C12 86°,0.30
3,C1-C2-C4-C5 51°; C8-C10-C11-C12 -24°,0.62
4,C1-C2-C4-C5 52°; C8-C10-C11-C12 87°,0.74
5,C1-C2-C4-C5 60°; C8-C10-C11-C12 -152°,2.41

**CSc1cc(-c2ccccc2)n[nH]1**

conformer,shape,relative energy (kcal/mol)
1,C1-S2-C3-C4 86°; C4-C5-C6-C7 1°,0.00
2,C1-S2-C3-C4 -86°; C4-C5-C6-C7 -17°,0.05

**COc1cccc(NCC2CC2)c1**

conformer,shape,relative energy (kcal/mol)
1,C1-O2-C3-C4 -1°; C6-C7-N8-C9 -164°; C7-N8-C9-C10 174°; N8-C9-C10-C11 -151°,0.00
2,C1-O2-C3-C4 1°; C6-C7-N8-C9 20°; C7-N8-C9-C10 174°; N8-C9-C10-C11 -151°,0.38
3,C1-O2-C3-C4 179°; C6-C7-N8-C9 -17°; C7-N8-C9-C10 -175°; N8-C9-C10-C11 151°,0.39
4,C1-O2-C3-C4 -1°; C6-C7-N8-C9 -159°; C7-N8-C9-C10 65°; N8-C9-C10-C11 81°,0.66
5,C1-O2-C3-C4 1°; C6-C7-N8-C9 165°; C7-N8-C9-C10 -170°; N8-C9-C10-C11 -78°,0.75

**CC(=O)NC[C@@H](C)Oc1nn[nH]n1**

conformer,shape,relative energy (kcal/mol)
1,C1-C2-N4-C5 175°; C2-N4-C5-C6 -88°; N4-C5-C6-C7 177°; C5-C6-O8-C9 160°; C6-O8-C9-N10 1°,0.00
2,C1-C2-N4-C5 173°; C2-N4-C5-C6 -82°; N4-C5-C6-C7 177°; C5-C6-O8-C9 158°; C6-O8-C9-N10 2°,0.02
3,C1-C2-N4-C5 173°; C2-N4-C5-C6 -82°; N4-C5-C6-C7 178°; C5-C6-O8-C9 157°; C6-O8-C9-N10 -176°,0.02
4,C1-C2-N4-C5 -176°; C2-N4-C5-C6 101°; N4-C5-C6-C7 -59°; C5-C6-O8-C9 160°; C6-O8-C9-N10 -6°,0.19
5,C1-C2-N4-C5 -176°; C2-N4-C5-C6 97°; N4-C5-C6-C7 -56°; C5-C6-O8-C9 80°; C6-O8-C9-N10 1°,0.36